Torsional profiles of COc1cccc(-c2ccc(F)cc2)c1, computed (isolated molecules, the rest relaxed at each angle, atoms numbered as in the SMILES, hydrogens last, ±0.4 kJ/mol)

C1-O2-C3-C4 angle (degrees): torsional energy (kJ/mol)
- -165: 1.3
- -150: 5.0
- -135: 9.4
- -120: 12.0
- -105: 12.8
- -90: 13.0
- -75: 12.6
- -60: 11.5
- -45: 8.7
- -30: 4.5
- -15: 1.2
- 0: 0.1
- 15: 1.2
- 30: 4.5
- 45: 8.7
- 60: 11.5
- 75: 12.6
- 90: 13.0
- 105: 12.8
- 120: 12.0
- 135: 9.4
- 150: 5.0
- 165: 1.3
- 180: 0.0